# Enthalpies of homolysis of CN(C)c1cc(CNc2cccs2)c2ccncc2c1Cl, computed (gas phase, 298.15 K, ±0.7 kcal/mol)

| bond | radicals formed | enthalpy of homolysis (kcal/mol) |
| --- | --- | --- |
| C-N | [CH3] + C[N]c1cc(CNc2cccs2)c2ccncc2c1Cl | 68.2 |
| C-N | C[N]C + Clc1[c]cc(CNc2cccs2)c2ccncc12 | 94.6 |
| C-C | CN(C)c1c[c]c2ccncc2c1Cl + [CH2]Nc1cccs1 | 95.4 |
| C-N | [CH2]c1cc(N(C)C)c(Cl)c2cnccc12 + [NH]c1cccs1 | 50.8 |
| C-N | CN(C)c1cc(C[NH])c2ccncc2c1Cl + [c]1cccs1 | 103.5 |
| C-Cl | CN(C)c1[c]c2cnccc2c(CNc2cccs2)c1 + [Cl] | 93.2 |
| C-H | [CH2]N(C)c1cc(CNc2cccs2)c2ccncc2c1Cl + [H] | 91.3 |
| C-H | CN(C)c1[c]c(CNc2cccs2)c2ccncc2c1Cl + [H] | 110.8 |
| C-H | CN(C)c1cc([CH]Nc2cccs2)c2ccncc2c1Cl + [H] | 79.6 |
| N-H | CN(C)c1cc(C[N]c2cccs2)c2ccncc2c1Cl + [H] | 79.0 |
| C-H | CN(C)c1cc(CNc2[c]ccs2)c2ccncc2c1Cl + [H] | 116.2 |
| C-H | CN(C)c1cc(CNc2c[c]cs2)c2ccncc2c1Cl + [H] | 115.0 |
| C-H | CN(C)c1cc(CNc2cc[c]s2)c2ccncc2c1Cl + [H] | 117.3 |
| C-H | CN(C)c1cc(CNc2cccs2)c2[c]cncc2c1Cl + [H] | 111.9 |
| C-H | CN(C)c1cc(CNc2cccs2)c2c[c]ncc2c1Cl + [H] | 108.9 |
| C-H | CN(C)c1cc(CNc2cccs2)c2ccn[c]c2c1Cl + [H] | 106.2 |